**Conformers (computed, gas phase, atoms numbered as in the SMILES, hydrogens last, ±0.4 kJ/mol)**

**CC(=O)OC1=CCC[C@@H]1C1CCC1**

| conformer | shape | relative energy (kJ/mol) |
| --- | --- | --- |
| 1 | C1-C2-O4-C5 -173°; C2-O4-C5-C6 -129°; C8-C9-C10-C11 72° | 0.0 |
| 2 | C1-C2-O4-C5 -179°; C2-O4-C5-C6 6°; C8-C9-C10-C11 72° | 1.3 |
| 3 | C1-C2-O4-C5 179°; C2-O4-C5-C6 -5°; C8-C9-C10-C11 -46° | 3.3 |
| 4 | C1-C2-O4-C5 -178°; C2-O4-C5-C6 -123°; C8-C9-C10-C11 61° | 3.4 |
| 5 | C1-C2-O4-C5 179°; C2-O4-C5-C6 0°; C8-C9-C10-C11 -169° | 4.2 |

**O=CO/N=C/n1nc2c(n1)[C@@H](NCCO)S2**

| conformer | shape | relative energy (kJ/mol) |
| --- | --- | --- |
| 1 | O1-C2-O3-N4 180°; C2-O3-N4-C5 180°; N4-C5-N6-N7 -1°; C9-C11-N12-C13 174°; C11-N12-C13-C14 -85° | 0.0 |
| 2 | O1-C2-O3-N4 -180°; C2-O3-N4-C5 -179°; N4-C5-N6-N7 0°; C9-C11-N12-C13 168°; C11-N12-C13-C14 -176° | 0.5 |
| 3 | O1-C2-O3-N4 180°; C2-O3-N4-C5 180°; N4-C5-N6-N7 0°; C9-C11-N12-C13 170°; C11-N12-C13-C14 80° | 3.4 |
| 4 | O1-C2-O3-N4 -180°; C2-O3-N4-C5 -179°; N4-C5-N6-N7 179°; C9-C11-N12-C13 170°; C11-N12-C13-C14 82° | 5.1 |
| 5 | O1-C2-O3-N4 -180°; C2-O3-N4-C5 -179°; N4-C5-N6-N7 180°; C9-C11-N12-C13 -89°; C11-N12-C13-C14 57°; hydrogen bond O15-H···N10 2.26 Å | 12.4 |

**O=CO/N=C\n1nc2c(n1)[C@@H](NCCO)S2**

| conformer | shape | relative energy (kJ/mol) |
| --- | --- | --- |
| 1 | O1-C2-O3-N4 -179°; C2-O3-N4-C5 -179°; N4-C5-N6-N7 2°; C9-C11-N12-C13 47°; C11-N12-C13-C14 -178° | 0.0 |
| 2 | O1-C2-O3-N4 -180°; C2-O3-N4-C5 179°; N4-C5-N6-N7 2°; C9-C11-N12-C13 168°; C11-N12-C13-C14 -175° | 2.5 |
| 3 | O1-C2-O3-N4 0°; C2-O3-N4-C5 180°; N4-C5-N6-N7 0°; C9-C11-N12-C13 169°; C11-N12-C13-C14 -176° | 6.9 |
| 4 | O1-C2-O3-N4 0°; C2-O3-N4-C5 179°; N4-C5-N6-N7 -178°; C9-C11-N12-C13 169°; C11-N12-C13-C14 167° | 7.3 |

**Cc1ccc([C@@H](O)/C=C/C(C)C)cc1**

| conformer | shape | relative energy (kJ/mol) |
| --- | --- | --- |
| 1 | C4-C5-C6-O7 159°; C5-C6-O7-H21 170°; C5-C6-C8-C9 124°; C8-C9-C10-C11 -119° | 0.0 |
| 2 | C4-C5-C6-O7 -21°; C5-C6-O7-H21 170°; C5-C6-C8-C9 120°; C8-C9-C10-C11 -5° | 0.7 |
| 3 | C4-C5-C6-O7 -46°; C5-C6-O7-H21 -54°; C5-C6-C8-C9 11°; C8-C9-C10-C11 -118° | 1.3 |
| 4 | C4-C5-C6-O7 135°; C5-C6-O7-H21 -55°; C5-C6-C8-C9 11°; C8-C9-C10-C11 119° | 1.5 |
| 5 | C4-C5-C6-O7 -44°; C5-C6-O7-H21 -48°; C5-C6-C8-C9 115°; C8-C9-C10-C11 -121° | 2.0 |

**COc1ccc([C@@H](Cl)CCCl)cc1**

| conformer | shape | relative energy (kJ/mol) |
| --- | --- | --- |
| 1 | C1-O2-C3-C4 179°; C5-C6-C7-Cl8 -57°; C6-C7-C9-C10 57°; C7-C9-C10-Cl11 63° | 0.0 |
| 2 | C1-O2-C3-C4 0°; C5-C6-C7-Cl8 119°; C6-C7-C9-C10 175°; C7-C9-C10-Cl11 -63° | 1.0 |
| 3 | C1-O2-C3-C4 -1°; C5-C6-C7-Cl8 115°; C6-C7-C9-C10 175°; C7-C9-C10-Cl11 -178° | 5.6 |
| 4 | C1-O2-C3-C4 -1°; C5-C6-C7-Cl8 118°; C6-C7-C9-C10 59°; C7-C9-C10-Cl11 179° | 5.8 |
| 5 | C1-O2-C3-C4 0°; C5-C6-C7-Cl8 -64°; C6-C7-C9-C10 175°; C7-C9-C10-Cl11 -177° | 6.1 |

**CCN(c1nc(OC)c[nH]1)[Si](C)(C)CCCO**

| conformer | shape | relative energy (kJ/mol) |
| --- | --- | --- |
| 1 | C1-C2-N3-C4 65°; C2-N3-C4-N5 44°; N5-C6-O7-C8 2°; C2-N3-Si11-C12 -171°; N3-Si11-C14-C15 34°; hydrogen bond N10-H···O17 2.18 Å | 0.0 |
| 2 | C1-C2-N3-C4 -61°; C2-N3-C4-N5 134°; N5-C6-O7-C8 -13°; C2-N3-Si11-C12 152°; N3-Si11-C14-C15 -75°; hydrogen bond O17-H···N5 1.91 Å | 0.3 |
| 3 | C1-C2-N3-C4 88°; C2-N3-C4-N5 158°; N5-C6-O7-C8 -12°; C2-N3-Si11-C12 138°; N3-Si11-C14-C15 -77°; hydrogen bond O17-H···N5 1.96 Å | 5.3 |
| 4 | C1-C2-N3-C4 75°; C2-N3-C4-N5 -169°; N5-C6-O7-C8 3°; C2-N3-Si11-C12 102°; N3-Si11-C14-C15 -71° | 7.5 |
| 5 | C1-C2-N3-C4 -78°; C2-N3-C4-N5 175°; N5-C6-O7-C8 -4°; C2-N3-Si11-C12 6°; N3-Si11-C14-C15 172° | 8.6 |